Enthalpies of isomers (computed, isolated molecules, 298.15 K)

**C9H18BNO3 (±0.03 eV)**

{"isomer": "CN(C=O)[C@@H](B(O)O)C1CCCCC1", "relative_enthalpy_ev": 0.000}
{"isomer": "N[C@@H]1CCC[C@@H]2COC[C@@H](B(O)O)[C@H]21", "relative_enthalpy_ev": 0.234}
{"isomer": "NC[C@@H]1OC[C@@H](B(O)O)[C@@H]2CCC[C@H]21", "relative_enthalpy_ev": 0.661}

**C11H10N2O5 (±0.012 eV)**

{"isomer": "COC(=O)/C=N\\C(=O)Cc1ccc([N+](=O)[O-])cc1", "relative_enthalpy_ev": 0.000}
{"isomer": "COC(=O)/C=N/C(=O)Cc1ccc([N+](=O)[O-])cc1", "relative_enthalpy_ev": 0.077}

**C7H9N (±0.008 eV)**

{"isomer": "N#CC/C=C/C1CC1", "relative_enthalpy_ev": 0.000}
{"isomer": "N#CC/C=C\\C1CC1", "relative_enthalpy_ev": 0.073}

**C12H20N6O3 (±0.013 eV)**

{"isomer": "C[C@@H]([C@@H]1CN[C@@H]2OCCC[C@H]12)n1nc(NN)c(C(=O)O)n1", "relative_enthalpy_ev": 0.000}
{"isomer": "C[C@@H]([C@@H]1CN[C@H]2OCCC[C@@H]12)n1nc(NN)c(C(=O)O)n1", "relative_enthalpy_ev": 0.023}
{"isomer": "C[C@@H]([C@@H]1CN[C@@H]2OCCC[C@@H]12)n1nc(NN)c(C(=O)O)n1", "relative_enthalpy_ev": 0.096}
{"isomer": "C[C@@H]([C@@H]1CN[C@H]2OCCC[C@H]12)n1nc(NN)c(C(=O)O)n1", "relative_enthalpy_ev": 0.235}

**C8H16N2O (±0.009 eV)**

{"isomer": "CC(=O)NC/N=C/CC(C)C", "relative_enthalpy_ev": 0.000}
{"isomer": "CC(=O)NC/N=C\\CC(C)C", "relative_enthalpy_ev": 0.155}

**C15H16NP (±0.012 eV)**

{"isomer": "CP(C)[C@H]1C=C[C@@H](c2ccc(C#N)cc2)C=C1", "relative_enthalpy_ev": 0.000}
{"isomer": "CP(C)[C@H]1C=C[C@H](c2ccc(C#N)cc2)C=C1", "relative_enthalpy_ev": 0.007}

**C4H5N5O3S (±0.01 eV)**

{"isomer": "NS(=O)(=O)/C(C=O)=C\\c1nnn[nH]1", "relative_enthalpy_ev": 0.000}
{"isomer": "NS(=O)(=O)/C(C=O)=C/c1nnn[nH]1", "relative_enthalpy_ev": 0.037}

**C13H13FO (±0.011 eV)**

{"isomer": "Fc1ccc(/C=C/[C@@H]2C[C@H]2[C@@H]2CO2)cc1", "relative_enthalpy_ev": 0.000}
{"isomer": "Fc1ccc(/C=C/[C@@H]2C[C@@H]2[C@H]2CO2)cc1", "relative_enthalpy_ev": 0.085}
{"isomer": "Fc1ccc(/C=C\\[C@@H]2C[C@@H]2[C@@H]2CO2)cc1", "relative_enthalpy_ev": 0.093}
{"isomer": "Fc1ccc(/C=C\\[C@@H]2C[C@@H]2[C@H]2CO2)cc1", "relative_enthalpy_ev": 0.113}